Bonds broken and formed, calculated (gas phase, 298.15 K, bond dissociation enthalpies in kcal/mol, ±0.6 kcal/mol)

CC(=O)COc1cccc(C(C)=O)c1 + chloromethane (CCl) -> acetone (CC(C)=O) + CC(=O)COc1cccc(Cl)c1
Broken: C-C in CC(=O)COc1cccc(C(C)=O)c1 97.7, C-Cl in chloromethane (CCl) 83.6
Formed: C-C in acetone (CC(C)=O) 84.2, C-Cl in CC(=O)COc1cccc(Cl)c1 96.7
ΔH = 181.3 - 180.9 = 0.4 kcal/mol